## Bond strengths, calculated (gas phase, 298.15 K, ±0.5 kcal/mol)

### C=CCOC=Cc1ccncc1

bond	radicals formed	bond dissociation enthalpy (kcal/mol)
C-C	vinyl radical, [CH]=C + [CH2]OC=Cc1ccncc1	98.8
C-O	allyl radical, [CH2]C=C + [O]C=Cc1ccncc1	44.4
C-O	C=CC[O] + [CH]=Cc1ccncc1	101.2
C-C	[CH]=COCC=C + [c]1ccncc1	117.2
C-H	[CH]=CCOC=Cc1ccncc1 + hydrogen atom, [H]	111.9
C-H	C=[C]COC=Cc1ccncc1 + hydrogen atom, [H]	109.0
C-H	C=C[CH]OC=Cc1ccncc1 + hydrogen atom, [H]	82.8
C-H	C=CCO[C]=Cc1ccncc1 + hydrogen atom, [H]	108.9
C-H	C=CCOC=[C]c1ccncc1 + hydrogen atom, [H]	105.9
C-H	C=CCOC=Cc1[c]cncc1 + hydrogen atom, [H]	112.7
C-H	C=CCOC=Cc1c[c]ncc1 + hydrogen atom, [H]	107.2

### C=COC(C#N)C=C

bond	radicals formed	bond dissociation enthalpy (kcal/mol)
C-O	vinyl radical, [CH]=C + C=CC([O])C#N	101.9
C-O	C=C[O] + C=C[CH]C#N	42.3
C-C	C=C[CH]OC=C + [C]#N	98.8
C-C	C=CO[CH]C#N + vinyl radical, [CH]=C	90.3
C-H	[CH]=COC(C#N)C=C + hydrogen atom, [H]	112.6
C-H	C=[C]OC(C#N)C=C + hydrogen atom, [H]	110.9
C-H	C=CO[C](C#N)C=C + hydrogen atom, [H]	78.5
C-H	C=[C]C(C#N)OC=C + hydrogen atom, [H]	111.4
C-H	[CH]=CC(C#N)OC=C + hydrogen atom, [H]	112.4

### C=COC(C=C)C(=O)O

bond	radicals formed	bond dissociation enthalpy (kcal/mol)
C-O	vinyl radical, [CH]=C + C=CC([O])C(=O)O	100.5
C-O	C=C[O] + C=C[CH]C(=O)O	43.8
C-C	C=CO[CH]C(=O)O + vinyl radical, [CH]=C	90.1
C-C	C=C[CH]OC=C + O=[C]O	72.3
C-O	C=COC([C]=O)C=C + hydroxyl radical, [OH]	107.7
C-H	[CH]=COC(C=C)C(=O)O + hydrogen atom, [H]	112.8
C-H	C=[C]OC(C=C)C(=O)O + hydrogen atom, [H]	110.4
C-H	C=CO[C](C=C)C(=O)O + hydrogen atom, [H]	78.5
C-H	C=[C]C(OC=C)C(=O)O + hydrogen atom, [H]	111.3
C-H	[CH]=CC(OC=C)C(=O)O + hydrogen atom, [H]	112.0
O-H	C=COC(C=C)C([O])=O + hydrogen atom, [H]	110.5

### C=COC(C=C)C(C)(C)C

bond	radicals formed	bond dissociation enthalpy (kcal/mol)
C-O	vinyl radical, [CH]=C + C=CC([O])C(C)(C)C	100.9
C-O	C=C[O] + C=C[CH]C(C)(C)C	51.8
C-C	C=CO[CH]C(C)(C)C + vinyl radical, [CH]=C	97.3
C-C	C=C[CH]OC=C + tert-butyl radical, C[C](C)C	70.6
C-C	C=COC(C=C)[C](C)C + methyl radical, [CH3]	86.6
C-H	[CH]=COC(C=C)C(C)(C)C + hydrogen atom, [H]	112.6
C-H	C=[C]OC(C=C)C(C)(C)C + hydrogen atom, [H]	108.5
C-H	C=CO[C](C=C)C(C)(C)C + hydrogen atom, [H]	84.1
C-H	C=[C]C(OC=C)C(C)(C)C + hydrogen atom, [H]	108.0
C-H	[CH]=CC(OC=C)C(C)(C)C + hydrogen atom, [H]	111.4
C-H	[CH2]C(C)(C)C(C=C)OC=C + hydrogen atom, [H]	102.4

### C=COC(C=C)C(C)=O

bond	radicals formed	bond dissociation enthalpy (kcal/mol)
C-O	vinyl radical, [CH]=C + C=CC([O])C(C)=O	100.0
C-O	C=C[O] + C=C[CH]C(C)=O	46.3
C-C	C=CO[CH]C(C)=O + vinyl radical, [CH]=C	88.6
C-C	C=C[CH]OC=C + acetyl radical, C[C]=O	66.6
C-C	C=COC([C]=O)C=C + methyl radical, [CH3]	86.4
C-H	[CH]=COC(C=C)C(C)=O + hydrogen atom, [H]	113.2
C-H	C=[C]OC(C=C)C(C)=O + hydrogen atom, [H]	110.5
C-H	C=CO[C](C=C)C(C)=O + hydrogen atom, [H]	79.3
C-H	C=[C]C(OC=C)C(C)=O + hydrogen atom, [H]	110.1
C-H	[CH]=CC(OC=C)C(C)=O + hydrogen atom, [H]	112.0
C-H	[CH2]C(=O)C(C=C)OC=C + hydrogen atom, [H]	96.3

### C=COC(C=C)C(C)C

bond	radicals formed	bond dissociation enthalpy (kcal/mol)
C-O	vinyl radical, [CH]=C + C=CC([O])C(C)C	100.9
C-O	C=C[O] + C=C[CH]C(C)C	52.1
C-C	C=CO[CH]C(C)C + vinyl radical, [CH]=C	97.6
C-C	C=C[CH]OC=C + isopropyl radical, C[CH]C	72.0
C-C	C=COC([CH]C)C=C + methyl radical, [CH3]	88.8
C-H	[CH]=COC(C=C)C(C)C + hydrogen atom, [H]	113.3
C-H	C=[C]OC(C=C)C(C)C + hydrogen atom, [H]	108.6
C-H	C=CO[C](C=C)C(C)C + hydrogen atom, [H]	83.4
C-H	C=[C]C(OC=C)C(C)C + hydrogen atom, [H]	108.5
C-H	[CH]=CC(OC=C)C(C)C + hydrogen atom, [H]	111.0
C-H	C=COC(C=C)[C](C)C + hydrogen atom, [H]	96.5
C-H	[CH2]C(C)C(C=C)OC=C + hydrogen atom, [H]	102.1

### C=COC(C=C)C(F)(F)F

bond	radicals formed	bond dissociation enthalpy (kcal/mol)
C-O	vinyl radical, [CH]=C + C=CC([O])C(F)(F)F	102.1
C-O	C=C[O] + C=C[CH]C(F)(F)F	49.3
C-C	C=CO[CH]C(F)(F)F + vinyl radical, [CH]=C	98.2
C-C	C=C[CH]OC=C + F[C](F)F	79.9
C-F	C=COC(C=C)[C](F)F + fluorine atom, [F]	126.8
C-H	[CH]=COC(C=C)C(F)(F)F + hydrogen atom, [H]	112.6
C-H	C=[C]OC(C=C)C(F)(F)F + hydrogen atom, [H]	110.4
C-H	C=CO[C](C=C)C(F)(F)F + hydrogen atom, [H]	85.6
C-H	C=[C]C(OC=C)C(F)(F)F + hydrogen atom, [H]	110.3
C-H	[CH]=CC(OC=C)C(F)(F)F + hydrogen atom, [H]	111.6

### C=COC(C=C)C1CC1

bond	radicals formed	bond dissociation enthalpy (kcal/mol)
C-O	vinyl radical, [CH]=C + C=CC([O])C1CC1	100.8
C-O	C=C[O] + C=C[CH]C1CC1	49.8
C-C	C=CO[CH]C1CC1 + vinyl radical, [CH]=C	95.8
C-C	C=C[CH]OC=C + [CH]1CC1	82.5
C-H	[CH]=COC(C=C)C1CC1 + hydrogen atom, [H]	112.9
C-H	C=[C]OC(C=C)C1CC1 + hydrogen atom, [H]	108.8
C-H	C=CO[C](C=C)C1CC1 + hydrogen atom, [H]	82.3
C-H	C=[C]C(OC=C)C1CC1 + hydrogen atom, [H]	109.0
C-H	[CH]=CC(OC=C)C1CC1 + hydrogen atom, [H]	111.3
C-H	C=COC(C=C)[C]1CC1 + hydrogen atom, [H]	107.2
C-H	C=COC(C=C)C1[CH]C1 + hydrogen atom, [H]	109.3